Distorted molecules: computed forces (kcal/mol/Å, ±0.2) and positions (Å); atoms in the order of the SMILES, hydrogens last

# C[S@@](=O)[C@@H](C=O)/C=C/c1ccc(C(F)(F)F)cc1

Energy above the relaxed shape: 46.6 kcal/mol

29
forces, positions
C 48.3 31.3 29.7 -1.920 2.703 2.036
S -49.2 -19.3 -38.6 -0.454 3.579 1.278
O 12.4 8.1 20.8 -0.347 4.877 1.943
C 54.2 45.8 -27.7 0.849 2.358 1.713
C 33.9 62.1 -92.0 1.016 2.390 3.209
O -40.8 -78.9 79.6 0.575 1.580 3.898
C 0.7 13.2 21.4 0.556 1.047 1.115
C 17.2 73.3 -48.2 0.816 0.713 -0.129
C 11.9 -42.0 -76.1 0.501 -0.489 -0.789
C 13.5 70.8 26.1 -0.079 -1.626 -0.142
C -7.3 -34.3 -50.7 -0.370 -2.755 -0.780
C -3.5 -100.1 23.7 -0.084 -2.784 -2.169
C -19.6 -0.7 -7.4 -0.220 -4.154 -2.914
F 23.5 -10.3 55.4 -0.510 -3.972 -4.282
F 1.0 7.9 -7.9 -1.253 -4.841 -2.396
F -19.2 38.8 -16.2 0.833 -5.029 -2.768
C 18.5 65.9 -56.8 0.585 -1.819 -2.781
C -79.2 -124.6 154.2 0.856 -0.573 -2.223
H -1.4 -3.8 -1.2 -2.762 3.369 1.892
H -9.3 -20.3 -12.4 -1.980 1.741 1.604
H -17.4 -0.1 -13.3 -1.604 2.626 3.102
H -41.8 -42.0 34.0 1.749 2.979 1.153
H 12.2 19.3 23.5 1.514 3.294 3.490
H -7.2 -11.5 17.5 0.091 0.340 1.752
H -8.8 -36.1 30.7 1.203 1.558 -0.832
H 1.5 -7.9 2.1 -0.334 -1.472 0.898
H -2.9 0.2 4.8 -0.807 -3.622 -0.319
H 4.7 -7.8 -8.9 0.786 -1.907 -3.830
H 54.0 102.8 -66.0 1.218 0.172 -2.712

Bond to hydrogen, length, relaxed length, force on H away from its neighbour:
C1–H19 1.083 1.087 -1.1
C1–H20 1.056 1.089 24.1
C1–H21 1.115 1.088 -17.6
C4–H22 1.229 1.091 -67.4
C5–H23 1.070 1.098 28.2
C7–H24 1.059 1.083 21.4
C8–H25 1.165 1.086 -47.6
C10–H26 1.082 1.080 0.5
C11–H27 1.075 1.080 3.1
C17–H28 1.072 1.080 10.2
C18–H29 0.962 1.082 133.5

# CO/C(CCCO)=N/CC(=O)O

Energy above the relaxed shape: 11.0 kcal/mol

25
forces, positions
C -49.2 -4.2 -64.3 2.786 -0.753 -1.009
O -29.4 9.0 11.5 1.830 -0.984 -0.006
C 24.7 -10.2 10.3 0.507 -0.798 -0.348
C 7.7 4.8 -11.4 -0.381 -1.048 0.854
C -24.2 -27.9 44.5 0.197 -0.501 2.155
C 39.3 -36.7 -39.3 0.344 1.005 2.200
O -45.7 28.8 12.6 -0.836 1.641 2.039
N 9.9 -0.6 -3.3 0.204 -0.516 -1.544
C -0.1 27.4 16.7 -1.173 -0.394 -1.913
C 12.1 18.4 36.2 -1.707 1.011 -1.635
O -9.4 -18.0 -21.6 -1.249 1.787 -0.809
O 10.0 -49.0 -24.6 -2.800 1.288 -2.341
H 35.4 -3.7 19.7 3.730 -0.888 -0.598
H 4.5 -15.7 10.1 2.653 0.253 -1.469
H 10.8 20.8 16.8 2.597 -1.512 -1.830
H 4.4 -10.0 1.9 -0.545 -2.114 0.932
H -1.5 8.4 7.0 -1.364 -0.651 0.623
H 23.0 9.6 -29.6 -0.529 -0.799 3.007
H -12.2 6.5 -9.2 1.160 -0.987 2.417
H -1.1 7.2 7.6 1.059 1.245 1.391
H 8.5 12.7 22.0 0.786 1.246 3.131
H 3.4 -0.7 -10.1 -1.031 1.808 1.121
H -9.8 -5.6 -3.6 -1.806 -1.073 -1.355
H -1.1 -12.1 -16.0 -1.297 -0.518 -2.965
H -9.9 40.9 16.2 -3.149 2.124 -2.132

Bond to hydrogen, length, relaxed length, force on H away from its neighbour:
C1–H13 1.038 1.084 40.5
C1–H14 1.114 1.087 -18.9
C1–H15 1.134 1.087 -27.9
C4–H16 1.081 1.093 9.3
C4–H17 1.085 1.088 2.9
C5–H18 1.158 1.090 -38.7
C5–H19 1.110 1.090 -15.6
C6–H20 1.106 1.094 -4.7
C6–H21 1.058 1.089 25.8
O7–H22 0.953 0.960 8.9
C9–H23 1.083 1.095 7.4
C9–H24 1.067 1.089 17.3
O12–H25 0.930 0.965 44.1